## Torsional profiles (computed, isolated molecules, the rest relaxed at each angle, atoms numbered as in the SMILES, hydrogens last, machine-learned potential, ±0.4 kJ/mol)

### O=[N+]([O-])/C=C/c1ccc(F)cc1

C4-C5-C6-C7 angle (degrees): torsional energy (kJ/mol)
- 0: 0.0
- 30: 2.0
- 60: 10.8
- 90: 17.7
- 120: 10.7
- 150: 2.0
- 180: 0.0
- 210: 2.0
- 240: 10.7
- 270: 17.7
- 300: 10.8
- 330: 2.0

### Nc1ccc(-c2ncccn2)cc1

C4-C5-C6-N7 angle (degrees): torsional energy (kJ/mol)
- 0: 0.0
- 30: 4.8
- 60: 20.3
- 90: 32.2
- 120: 20.1
- 150: 4.8
- 180: 0.0
- 210: 4.8
- 240: 20.1
- 270: 32.2
- 300: 20.3
- 330: 4.8